## Deprotonation enthalpies, calculated (gas phase, 298.15 K, machine-learned potential, ±0.6 kcal/mol)

### CSc1ccc2ccc(C(C)=O)cc2n1

ion formed: atom | deprotonation enthalpy (kcal/mol)
[CH2-]C(=O)c1ccc2ccc(SC)nc2c1: C | 358.7

### CSc1ccc2ccc(C(N)=O)cc2n1

CSc1ccc2ccc(C([NH-])=O)cc2n1: N | 350.2